Enthalpies of isomers, computed (gas phase, 298.15 K, ±0.3 kcal/mol)

C12H17F3N4O:

isomer	enthalpy above the lowest of these (kcal/mol)
FC(F)(F)[C@]1(Cc2nnon2)NCC[C@H]2CCCC[C@@H]21	0.0
FC(F)(F)[C@]1(Cc2nnon2)NCC[C@H]2CCCC[C@H]21	4.1
FC(F)(F)[C@]1(Cc2nnon2)NCC[C@@H]2CCCC[C@H]21	5.5
FC(F)(F)[C@]1(Cc2nnon2)NCC[C@@H]2CCCC[C@@H]21	7.6

C6H14BNO3:

isomer	enthalpy above the lowest of these (kcal/mol)
CN[C@H]1CC[C@H](B(O)O)CO1	0.0
CN[C@H]1CC[C@@H](B(O)O)CO1	0.1

C15H22N4O3:

isomer	enthalpy above the lowest of these (kcal/mol)
CCOc1noc(/C=N/[C@]23CCCC[C@H]2[C@H](NC(C)=O)C3)n1	0.0
CCOc1noc(/C=N/[C@]23CCCC[C@H]2[C@@H](NC(C)=O)C3)n1	2.7
CCOc1noc(/C=N/[C@]23CCCC[C@@H]2[C@@H](NC(C)=O)C3)n1	8.5
CCOc1noc(/C=N/[C@]23CCCC[C@@H]2[C@H](NC(C)=O)C3)n1	8.5